Heats of reaction, computed (gas phase, 298.15 K, from a machine-learned potential, ±3 kJ/mol)

| reaction | type | heat of reaction (kJ/mol) | ΔG (kJ/mol) |
| --- | --- | --- | --- |
| NCC(CC1CC1)[N+](=O)[O-] + [H][H] (hydrogen) → CC(C)CC(CN)[N+](=O)[O-] | opening of the three-membered ring with hydrogen | -159.5 | -128.3 |
| NCC(CC1CC1)[N+](=O)[O-] + C (methane) → CC(CC1CC1)[N+](=O)[O-] + CN (methylamine) | exchange of groups with methane | 16.6 | 5.8 |